Calculated bonds broken and formed (isolated molecules, 298.15 K, bond dissociation enthalpies in kJ/mol, machine-learned potential, ±2 kJ/mol)

COCc1nn[nH]c1N + Cl -> Nc1[nH]nnc1COCCl + [H][H]; broken C-H in COCc1nn[nH]c1N 404.4, Cl-H in Cl 431.1; formed C-Cl in Nc1[nH]nnc1COCCl 352.7, H-H in [H][H] 435.4; ΔH 835.5 - 788.1 = 47.4 kJ/mol